Bond lengths and angles, calculated (isolated molecules, atoms numbered as in the SMILES, hydrogens last)

**CN(C)[C@@]1(C)Cc2cccc(CCCc3nnc(NN)[nH]3)c2C1**

bond: length (Å)
- C1-N2: 1.452
- N2-C3: 1.452
- N2-C4: 1.466
- C4-C5: 1.534
- C4-C6: 1.546
- C6-C7: 1.501
- C7:C8: 1.386
- C8:C9: 1.396
- C9:C10: 1.390
- C10:C11: 1.402
- C11-C12: 1.509
- C12-C13: 1.535
- C13-C14: 1.531
- C14-C15: 1.488
- C15:N16: 1.303
- N16:N17: 1.394
- N17:C18: 1.304
- C18-N19: 1.387
- N19-N20: 1.425
- C18:N21: 1.361
- C11:C22: 1.392
- C22-C23: 1.506
- C23-C4: 1.548
- C22:C7: 1.398
- N21:C15: 1.373
- C1-H24: 1.100
- C1-H25: 1.089
- C1-H26: 1.088
- C3-H27: 1.087
- C3-H28: 1.089
- C3-H29: 1.100
- C5-H30: 1.090
- C5-H31: 1.091
- C5-H32: 1.090
- C6-H33: 1.093
- C6-H34: 1.091
- C8-H35: 1.083
- C9-H36: 1.082
- C10-H37: 1.084
- C12-H38: 1.092
- C12-H39: 1.091
- C13-H40: 1.091
- C13-H41: 1.093
- C14-H42: 1.093
- C14-H43: 1.090
- N19-H44: 1.011
- N20-H45: 1.012
- N20-H46: 1.017
- N21-H47: 1.005
- C23-H48: 1.091
- C23-H49: 1.093

angle: value (degrees)
- C1-N2-C3: 109.6
- C1-N2-C4: 113.5
- C3-N2-C4: 113.8
- N2-C4-C5: 114.1
- N2-C4-C6: 110.2
- N2-C4-C23: 110.5
- C5-C4-C6: 109.1
- C5-C4-C23: 109.1
- C6-C4-C23: 103.2
- C4-C6-C7: 103.6
- C6-C7-C8: 128.8
- C6-C7-C22: 110.1
- C8-C7-C22: 121.1
- C7-C8-C9: 118.5

**O=S(=O)(Cc1ccc2cnncc2c1)Nc1ncn[nH]1**

bond: length (Å)
- O1=S2: 1.428
- S2=O3: 1.421
- S2-C4: 1.788
- C4-C5: 1.498
- C5:C6: 1.417
- C6:C7: 1.372
- C7:C8: 1.411
- C8:C9: 1.420
- C9:N10: 1.307
- N10:N11: 1.369
- N11:C12: 1.307
- C12:C13: 1.420
- C13:C14: 1.409
- S2-N15: 1.641
- N15-C16: 1.391
- C16:N17: 1.314
- N17:C18: 1.367
- C18:N19: 1.316
- N19:N20: 1.361
- C14:C5: 1.376
- N20:C16: 1.337
- C13:C8: 1.400
- C4-H21: 1.089
- C4-H22: 1.090
- C6-H23: 1.082
- C7-H24: 1.081
- C9-H25: 1.084
- C12-H26: 1.084
- C14-H27: 1.083
- N15-H28: 1.009
- C18-H29: 1.075
- N20-H30: 1.006

angle: value (degrees)
- O1-S2-O3: 122.4
- O1-S2-C4: 107.5
- O1-S2-N15: 106.1
- O3-S2-C4: 107.7
- O3-S2-N15: 105.9
- C4-S2-N15: 106.3
- S2-C4-C5: 111.7
- C4-C5-C6: 119.8
- C4-C5-C14: 120.1
- C6-C5-C14: 120.0
- C5-C6-C7: 120.8
- C6-C7-C8: 119.5
- C7-C8-C9: 124.2
- C7-C8-C13: 119.8

**C=C[C@@H](S)O/C=C/CC#N**

bond: length (Å)
- C1=C2: 1.330
- C2-C3: 1.494
- C3-S4: 1.826
- C3-O5: 1.408
- O5-C6: 1.354
- C6=C7: 1.333
- C7-C8: 1.503
- C8-C9: 1.467
- C9#N10: 1.156
- C1-H11: 1.079
- C1-H12: 1.080
- C2-H13: 1.082
- C3-H14: 1.093
- S4-H15: 1.338
- C6-H16: 1.082
- C7-H17: 1.080
- C8-H18: 1.091
- C8-H19: 1.090

angle: value (degrees)
- C1-C2-C3: 124.5
- C2-C3-S4: 110.3
- C2-C3-O5: 109.1
- S4-C3-O5: 113.0
- C3-O5-C6: 117.7
- O5-C6-C7: 128.4
- C6-C7-C8: 120.4
- C7-C8-C9: 112.0
- C8-C9-N10: 179.2

**N#CN(N)[C@@H]1[C@@](O)([C@@H](c2ccns2)[N+](=O)[O-])CO[C@@]1(Br)B(O)O**

bond: length (Å)
- N1#C2: 1.163
- C2-N3: 1.333
- N3-N4: 1.412
- N3-C5: 1.441
- C5-C6: 1.554
- C6-O7: 1.405
- C6-C8: 1.548
- C8-C9: 1.496
- C9:C10: 1.370
- C10:C11: 1.419
- C11:N12: 1.316
- N12:S13: 1.645
- C8-N14: 1.503
- N14=O15: 1.224
- N14-O16: 1.218
- C6-C17: 1.543
- C17-O18: 1.433
- O18-C19: 1.379
- C19-Br20: 2.019
- C19-B21: 1.591
- B21-O22: 1.351
- B21-O23: 1.352
- C19-C5: 1.534
- S13:C9: 1.713
- N4-H24: 1.014
- N4-H25: 1.013
- C5-H26: 1.091
- O7-H27: 0.976
- C8-H28: 1.087
- C10-H29: 1.078
- C11-H30: 1.080
- C17-H31: 1.089
- C17-H32: 1.087
- O22-H33: 0.960
- O23-H34: 0.960

angle: value (degrees)
- N1-C2-N3: 177.8
- C2-N3-N4: 118.7
- C2-N3-C5: 120.1
- N4-N3-C5: 121.1
- N3-C5-C6: 117.3
- N3-C5-C19: 118.6
- C6-C5-C19: 103.7
- C5-C6-O7: 115.0
- C5-C6-C8: 113.4
- C5-C6-C17: 102.1
- O7-C6-C8: 103.2
- O7-C6-C17: 110.2
- C8-C6-C17: 113.3
- C6-C8-C9: 112.4

**N#CN(N)[C@@H]1[C@@](O)([C@H](c2ccns2)[N+](=O)[O-])CO[C@]1(Br)B(O)O**

bond: length (Å)
- N1#C2: 1.162
- C2-N3: 1.345
- N3-N4: 1.415
- N3-C5: 1.452
- C5-C6: 1.565
- C6-O7: 1.404
- C6-C8: 1.540
- C8-C9: 1.491
- C9:C10: 1.373
- C10:C11: 1.414
- C11:N12: 1.319
- N12:S13: 1.635
- C8-N14: 1.514
- N14=O15: 1.212
- N14-O16: 1.230
- C6-C17: 1.536
- C17-O18: 1.420
- O18-C19: 1.380
- C19-Br20: 2.029
- C19-B21: 1.606
- B21-O22: 1.354
- B21-O23: 1.349
- C19-C5: 1.540
- S13:C9: 1.708
- N4-H24: 1.014
- N4-H25: 1.011
- C5-H26: 1.087
- O7-H27: 0.966
- C8-H28: 1.089
- C10-H29: 1.080
- C11-H30: 1.080
- C17-H31: 1.086
- C17-H32: 1.094
- O22-H33: 0.957
- O23-H34: 0.960

angle: value (degrees)
- N1-C2-N3: 175.9
- C2-N3-N4: 117.8
- C2-N3-C5: 117.6
- N4-N3-C5: 114.3
- N3-C5-C6: 115.2
- N3-C5-C19: 109.6
- C6-C5-C19: 103.5
- C5-C6-O7: 107.5
- C5-C6-C8: 109.7
- C5-C6-C17: 103.0
- O7-C6-C8: 112.8
- O7-C6-C17: 112.3
- C8-C6-C17: 110.9
- C6-C8-C9: 115.5

**C[S@@](=O)Cc1cccc([S@@](C)=O)c1**

bond: length (Å)
- C1-S2: 1.793
- S2=O3: 1.484
- S2-C4: 1.835
- C4-C5: 1.491
- C5:C6: 1.397
- C6:C7: 1.390
- C7:C8: 1.392
- C8:C9: 1.387
- C9-S10: 1.791
- S10-C11: 1.801
- S10=O12: 1.481
- C9:C13: 1.389
- C13:C5: 1.393
- C1-H14: 1.087
- C1-H15: 1.088
- C1-H16: 1.089
- C4-H17: 1.090
- C4-H18: 1.090
- C6-H19: 1.083
- C7-H20: 1.081
- C8-H21: 1.081
- C11-H22: 1.089
- C11-H23: 1.087
- C11-H24: 1.088
- C13-H25: 1.082

angle: value (degrees)
- C1-S2-O3: 106.2
- C1-S2-C4: 97.7
- O3-S2-C4: 106.9
- S2-C4-C5: 112.5
- C4-C5-C6: 121.3
- C4-C5-C13: 119.5
- C6-C5-C13: 119.1
- C5-C6-C7: 120.7
- C6-C7-C8: 120.2
- C7-C8-C9: 118.7
- C8-C9-S10: 118.7
- C8-C9-C13: 121.7
- S10-C9-C13: 119.6
- C9-S10-C11: 95.3